## Tautomeric equilibria (computed, isolated molecules, 298.15 K, from a machine-learned potential, ±0.018 eV)

tautomer A: tautomer B; ΔH (A to B) (eV); ΔG (A to B) (eV); B at equilibrium (%)
C=CNC(C=C)C(C)C: C=CC(N=CC)C(C)C; -0.285; -0.314; >99
C=CNC(C=C)C(F)F: C=CC(N=CC)C(F)F; -0.279; -0.317; >99
C=CNC(C=C)C1CC1: C=CC(N=CC)C1CC1; -0.247; -0.260; >99
C=CNC(C=C)C1CCC1: C=CC(N=CC)C1CCC1; -0.278; -0.291; >99